**Enthalpies of homolysis of C=CCC#CCc1ccccc1, calculated (gas phase, 298.15 K, machine-learned potential, ±0.5 kcal/mol)**

bond	radicals formed	enthalpy of homolysis (kcal/mol)
C-C	[CH]=C + [CH2]C#CCc1ccccc1	89.3
C-C	[CH2]C=C + [C]#CCc1ccccc1	110.3
C-C	[C]#CCC=C + [CH2]c1ccccc1	112.1
C-C	[CH2]C#CCC=C + [c]1ccccc1	91.1
C-H	[CH]=CCC#CCc1ccccc1 + [H]	112.0
C-H	C=[C]CC#CCc1ccccc1 + [H]	109.0
C-H	C=C[CH]C#CCc1ccccc1 + [H]	78.5
C-H	C=CCC#C[CH]c1ccccc1 + [H]	79.0
C-H	C=CCC#CCc1[c]cccc1 + [H]	112.4
C-H	C=CCC#CCc1c[c]ccc1 + [H]	112.6
C-H	C=CCC#CCc1cc[c]cc1 + [H]	113.0